## Computed proton affinities of Fc1cncc(-c2ccccc2)c1 (gas phase, 298.15 K, machine-learned potential, ±0.6 kcal/mol)

ion formed                atom  proton affinity (kcal/mol)
Fc1c[nH+]cc(-c2ccccc2)c1  N     220.6